**Conformers (computed, gas phase, atoms numbered as in the SMILES, hydrogens last, ±0.1 kcal/mol)**

CN(C)C(C)(C)CCO

conformer: shape | relative energy (kcal/mol)
1: C1-N2-C4-C5 -47°; N2-C4-C7-C8 60°; C4-C7-C8-O9 -64°; C7-C8-O9-H26 43°; hydrogen bond O9-H···N2 1.94 Å | 0.00
2: C1-N2-C4-C5 53°; N2-C4-C7-C8 -32°; C4-C7-C8-O9 -43°; C7-C8-O9-H26 65°; hydrogen bond O9-H···N2 2.15 Å | 2.94
3: C1-N2-C4-C5 -54°; N2-C4-C7-C8 51°; C4-C7-C8-O9 178°; C7-C8-O9-H26 177° | 3.86
4: C1-N2-C4-C5 67°; N2-C4-C7-C8 51°; C4-C7-C8-O9 174°; C7-C8-O9-H26 64° | 4.23
5: C1-N2-C4-C5 -175°; N2-C4-C7-C8 179°; C4-C7-C8-O9 -177°; C7-C8-O9-H26 -60° | 5.28

CN(C)C(C)(C)CCl

1: C1-N2-C4-C5 45°; N2-C4-C7-Cl8 177° | 0.00
2: C1-N2-C4-C5 -174°; N2-C4-C7-Cl8 -180° | 0.48
3: C1-N2-C4-C5 -55°; N2-C4-C7-Cl8 56° | 0.59
4: C1-N2-C4-C5 -70°; N2-C4-C7-Cl8 -87° | 1.82

CN(C)C(C)(C)CF

1: C1-N2-C4-C5 -170°; N2-C4-C7-F8 -178° | 0.00
2: C1-N2-C4-C5 -74°; N2-C4-C7-F8 56° | 1.18